Conformers of O=C([SiH3])C(=O)CCO, computed (gas phase, atoms numbered as in the SMILES, hydrogens last, from a machine-learned potential, ±0.4 kJ/mol)

conformer,shape,ΔE (kJ/mol)
1,O1-C2-C4-O5 -178°; C2-C4-C6-C7 -175°; C4-C6-C7-O8 -64°; C6-C7-O8-H16 69°; hydrogen bond O8-H···O5 2.23 Å,0.0
2,O1-C2-C4-O5 -176°; C2-C4-C6-C7 -61°; C4-C6-C7-O8 92°; C6-C7-O8-H16 -53°; hydrogen bond O8-H···O1 1.95 Å,8.1
3,O1-C2-C4-O5 179°; C2-C4-C6-C7 180°; C4-C6-C7-O8 -180°; C6-C7-O8-H16 -180°,8.5
4,O1-C2-C4-O5 -177°; C2-C4-C6-C7 -177°; C4-C6-C7-O8 -176°; C6-C7-O8-H16 -68°,10.8